Computed bond strengths of CC(=O)CC(CO)CO (isolated molecules, 298.15 K, ±2 kJ/mol)

bond	radicals formed	bond dissociation enthalpy (kJ/mol)
C-C	methyl radical ([CH3]) + O=[C]CC(CO)CO	362
C-C	acetyl radical (C[C]=O) + [CH2]C(CO)CO	362
C-C	[CH2]C(C)=O + OC[CH]CO	365
C-C	CC(=O)C[CH]CO + [CH2]O	368
C-O	[CH2]C(CO)CC(C)=O + hydroxyl radical ([OH])	406
C-H	[CH2]C(=O)CC(CO)CO + hydrogen atom ([H])	405
C-H	CC(=O)[CH]C(CO)CO + hydrogen atom ([H])	394
C-H	CC(=O)C[C](CO)CO + hydrogen atom ([H])	407
C-H	CC(=O)CC([CH]O)CO + hydrogen atom ([H])	396
O-H	CC(=O)CC(C[O])CO + hydrogen atom ([H])	447